Geometry and vibrations of CP(C)[C@H]1CSCC[C@H](O)[C@@H]1N, C8H18NOPS (computed, gas phase, Å, at the energy minimum)

Frequencies (harmonic, cm-1): 64, 69, 106, 136, 163, 186, 205, 222, 230, 248, 253, 288, 308, 334, 340, 356, 388, 417, 483, 496, 558, 620, 677, 694, 726, 749, 784, 798, 828, 836, 874, 890, 904, 934, 965, 975, 986, 1047, 1059, 1079, 1125, 1147, 1159, 1163, 1213, 1238, 1256, 1282, 1288, 1318, 1329, 1333, 1338, 1358, 1376, 1413, 1434, 1439, 1462, 1466, 1472, 1474, 1480, 1485, 1493, 1660, 3012, 3025, 3027, 3033, 3038, 3042, 3062, 3066, 3091, 3101, 3104, 3111, 3114, 3119, 3122, 3489, 3578, 3770
Zero-point energy: 684.1 kJ/mol
Entropy at 298.15 K (vibrations below 60 cm^-1 counted as 60): 488.4 J/(mol K)
Rotational constants (GHz): 0.951, 0.546, 0.448

30
C8H18NOPS
H -0.964 1.577 1.700
H 1.216 2.379 -1.247
C -0.183 0.566 -2.494
H 0.595 0.142 4.198
N 2.084 0.144 -0.737
H 1.331 0.799 2.731
H 2.802 -0.019 -0.044
H -0.937 -2.772 0.233
H -1.903 0.992 3.082
C 0.919 -0.102 3.187
C 0.780 0.288 -0.081
H 0.945 1.009 0.720
H -1.163 1.061 -0.638
O 0.273 2.408 -1.050
C -0.911 -0.735 -2.775
H -0.862 -0.960 -3.840
H -2.385 0.536 1.456
H -0.677 1.360 -3.059
S -0.240 -2.193 -1.950
H 1.702 -0.856 3.262
H 0.842 0.506 -2.863
H 1.091 -1.646 0.757
H -1.968 -0.662 -2.508
H -1.734 -1.318 -0.330
C 0.226 -1.000 0.569
P -0.514 -0.798 2.273
C -0.763 -1.815 -0.258
C -0.150 1.049 -1.044
H 2.072 -0.667 -1.346
C -1.524 0.728 2.095